Calculated forces (eV/Å, ±0.009) and positions (Å), distorted molecules. Atoms in the order of the SMILES, hydrogens last

## Clc1ccc(-c2ccc(-c3ccncc3)[nH]2)cc1

Energy above the relaxed shape: 10.54 eV

atom Fx Fy Fz x y z
Cl1 0.89 0.30 -0.89 -2.78 -1.06 5.96
C2 -12.96 -4.81 -1.83 -1.72 -0.70 4.49
C3 3.93 1.30 -0.25 -2.47 -0.97 3.21
C4 -11.03 -3.20 0.47 -1.52 -0.61 2.03
C5 0.17 0.68 0.70 -0.29 -0.15 2.19
C6 -1.08 -0.73 7.25 0.40 0.26 1.04
C7 8.21 3.36 -5.31 1.62 0.61 1.03
C8 -9.77 -4.67 4.24 2.13 0.77 -0.42
C9 2.12 1.42 9.91 0.95 0.25 -1.15
C10 2.92 1.96 -11.85 0.62 0.21 -2.39
C11 -5.36 -2.89 5.06 -0.51 -0.03 -3.18
C12 3.51 0.40 -3.47 -0.78 -0.16 -4.49
N13 -6.35 -1.52 -0.29 0.36 0.14 -5.38
C14 6.04 -0.23 0.48 1.37 0.65 -4.83
C15 -8.13 -2.52 0.72 1.72 0.64 -3.47
N16 -6.79 -3.28 -15.23 0.00 -0.01 -0.07
C17 -1.66 -0.49 3.42 0.19 -0.02 3.43
C18 5.61 1.71 -10.39 -0.58 -0.29 4.66
H19 2.69 1.09 -0.34 -3.57 -1.39 3.23
H20 2.72 0.14 2.44 -2.25 -0.65 1.02
H21 1.18 0.49 2.27 2.28 0.88 1.76
H22 5.26 2.52 -2.18 2.90 1.20 -0.79
H23 2.15 1.29 -1.66 -1.48 -0.47 -2.49
H24 1.42 0.91 0.85 -1.71 -0.62 -4.96
H25 -2.24 0.41 1.56 2.33 0.74 -5.56
H26 5.20 2.12 1.83 2.53 1.02 -3.11
H27 4.39 1.50 2.94 -1.10 -0.37 -0.58
H28 2.31 0.86 0.49 1.10 0.44 3.53
H29 4.65 1.86 9.05 -0.14 -0.12 5.43

## CS[C@@H]1O[C@H]1CCl

Energy above the relaxed shape: 0.17 eV

atom Fx Fy Fz x y z
C1 0.10 -0.71 0.45 -1.21 1.46 2.09
S2 -0.40 0.26 -0.84 0.36 0.61 1.73
C3 0.31 -0.64 1.83 0.04 0.22 -0.01
O4 -0.34 -0.18 0.05 -0.80 -0.91 -0.26
C5 -0.50 1.41 -0.85 0.59 -1.05 -0.51
C6 -1.27 -1.16 -1.71 0.94 -1.13 -1.95
Cl7 0.89 0.18 0.02 2.61 -0.73 -2.25
H8 0.14 0.26 0.22 -2.02 0.74 1.93
H9 -0.22 -0.10 -0.34 -1.13 1.75 3.14
H10 0.19 0.26 -0.23 -1.38 2.33 1.48
H11 0.08 0.43 -0.57 -0.15 1.06 -0.63
H12 0.49 -0.59 0.74 1.13 -1.68 0.15
H13 0.33 -0.49 0.73 0.33 -0.44 -2.58
H14 0.20 1.08 0.49 0.77 -2.17 -2.35

## CC(=O)CC(=O)/N=C/C(F)F

Energy above the relaxed shape: 0.95 eV

atom Fx Fy Fz x y z
C1 -2.76 -2.43 0.51 1.93 2.39 0.10
C2 4.28 0.30 1.46 0.90 1.30 -0.39
O3 -3.97 0.84 -0.72 -0.23 1.54 -0.51
C4 2.21 0.59 -2.15 1.44 -0.11 -0.57
C5 -1.92 -0.03 1.20 0.42 -1.02 -1.11
O6 1.05 0.03 -2.65 0.16 -1.38 -2.21
N7 -3.00 -0.83 3.22 -0.39 -1.50 -0.13
C8 1.71 2.39 -2.41 -1.64 -1.19 0.06
C9 -0.60 -0.50 -1.39 -2.48 -1.71 1.18
F10 -0.05 -0.49 -0.05 -2.80 -0.67 1.99
F11 0.53 0.59 0.63 -3.64 -2.21 0.60
H12 0.49 0.05 0.62 2.26 2.01 1.05
H13 2.21 0.21 -1.65 2.71 2.45 -0.56
H14 -0.52 0.96 0.12 1.43 3.31 0.21
H15 -0.17 0.04 0.29 1.95 -0.50 0.31
H16 -0.38 0.13 0.77 2.22 -0.05 -1.38
H17 0.67 -1.92 1.60 -2.11 -0.33 -0.63
H18 0.22 0.06 0.58 -2.02 -2.54 1.69